## Conformers of CC(=O)N[C@@]12CCO[C@H]1[C@H](C(C)C)CC2 (calculated, gas phase, atoms numbered as in the SMILES, hydrogens last, from a machine-learned potential, ±0.1 kcal/mol)

{"conformer": "1", "shape": "C1-C2-N4-C5 -175°; C2-N4-C5-C6 72°; C9-C10-C11-C12 58°", "delta_e_kcal_per_mol": 0.00}
{"conformer": "2", "shape": "C1-C2-N4-C5 -172°; C2-N4-C5-C6 71°; C9-C10-C11-C12 -178°", "delta_e_kcal_per_mol": 0.00}
{"conformer": "3", "shape": "C1-C2-N4-C5 -174°; C2-N4-C5-C6 72°; C9-C10-C11-C12 -177°", "delta_e_kcal_per_mol": 0.20}
{"conformer": "4", "shape": "C1-C2-N4-C5 -172°; C2-N4-C5-C6 71°; C9-C10-C11-C12 -50°", "delta_e_kcal_per_mol": 1.15}
{"conformer": "5", "shape": "C1-C2-N4-C5 -172°; C2-N4-C5-C6 71°; C9-C10-C11-C12 -180°", "delta_e_kcal_per_mol": 1.54}